# Enthalpies of isomers of C17H22N2S (computed, isolated molecules, 298.15 K, ±1.3 kJ/mol)

isomer: ΔH relative to the lowest isomer listed (kJ/mol)
c1ccc2c(c1)ccn2CC[C@@]12CCCC[C@@H]1NSC2: 0.0
c1ccc2c(c1)ccn2CC[C@@]12CCCC[C@H]1NSC2: 8.6